# Calculated vibrations of C#C[C@H]1[C@H](CO)N(P(C)C)[C@@]2(S(C)(=O)=O)CCNC[C@H]12, C13H23N2O3PS (isolated molecules, harmonic)

Frequencies (harmonic, cm-1): 42, 57, 71, 82, 100, 106, 126, 150, 154, 174, 186, 202, 208, 222, 231, 239, 253, 263, 272, 288, 299, 311, 343, 359, 372, 384, 393, 432, 452, 475, 490, 524, 536, 572, 577, 596, 630, 649, 656, 685, 706, 718, 769, 773, 818, 827, 856, 862, 880, 899, 910, 945, 958, 974, 978, 985, 1002, 1029, 1042, 1067, 1088, 1121, 1128, 1149, 1160, 1163, 1174, 1184, 1205, 1218, 1235, 1268, 1282, 1303, 1310, 1316, 1327, 1330, 1334, 1343, 1344, 1357, 1369, 1384, 1402, 1410, 1440, 1449, 1456, 1460, 1468, 1470, 1475, 1478, 1483, 1486, 1515, 1525, 1528, 2174, 2993, 2998, 3009, 3018, 3027, 3037, 3043, 3054, 3060, 3090, 3096, 3106, 3107, 3110, 3111, 3122, 3123, 3142, 3162, 3188, 3462, 3540, 3706
Zero-point energy: 943.7 kJ/mol
Entropy at 298.15 K (vibrations below 60 cm^-1 counted as 60): 624.1 J/(mol K)
Rotational constants (GHz): 0.353, 0.302, 0.263